## Isomers, computed (isolated molecules, 298.15 K, ±0.009 eV)

### C7H10O3

isomer: ΔH relative to the lowest isomer listed (eV)
O=C(O)C/C=C\[C@H]1C[C@H]1O: 0.000
O=C(O)C/C=C\[C@H]1C[C@@H]1O: 0.008
O=C(O)C/C=C/[C@H]1C[C@H]1O: 0.051
O=C(O)C/C=C/[C@H]1C[C@@H]1O: 0.064

### C6H13BO3

CC(C)[C@H](O)/C=C\B(O)O: 0.000
CC(C)[C@H](O)/C=C/B(O)O: 0.019

### C8H11NO2

CC#CCN(C)/C=C/C(=O)O: 0.000
CC#CCN(C)/C=C\C(=O)O: 0.258

### C14H16O

C/C=C/C=C/C=C/c1ccc(OC)cc1: 0.000
C/C=C/C=C\C=C\c1ccc(OC)cc1: 0.060
C/C=C/C=C/C=C\c1ccc(OC)cc1: 0.108
C/C=C/C=C\C=C/c1ccc(OC)cc1: 0.173